# Computed electron affinities of radicals (gas phase, 298.15 K, from a machine-learned potential, ±0.5 kcal/mol)

radical,anion,electron affinity (kcal/mol)
CSCNc1cccc([NH])c1,CSCNc1cccc([NH-])c1,39.2
CSC[N]c1cccc(N)c1,CSC[N-]c1cccc(N)c1,44.6
CSC[N]c1cccc(Cc2ccccc2)c1,CSC[N-]c1cccc(Cc2ccccc2)c1,45.5
[CH2]C(=O)Nc1cccc(NCSC)c1,[CH2-]C(=O)Nc1cccc(NCSC)c1,46.4
CSC[N]c1cccc(O)c1,CSC[N-]c1cccc(O)c1,47.7
CSC[N]c1cccc(NC(C)=O)c1,CSC[N-]c1cccc(NC(C)=O)c1,49.9
CSC[N]c1cccc(F)c1,CSC[N-]c1cccc(F)c1,50.5
CSC[N]c1cccc(Cl)c1,CSC[N-]c1cccc(Cl)c1,52.2
CSCNc1cccc([O])c1,CSCNc1cccc([O-])c1,55.0
CSCNc1cccc([N]C(C)=O)c1,CSCNc1cccc([N-]C(C)=O)c1,62.4